## Reaction enthalpies from bond strengths (computed, isolated molecules, 298.15 K, bond dissociation enthalpies in kJ/mol, machine-learned potential, ±2 kJ/mol)

CSCNCC(F)(F)F + N (ammonia) → CSCNCN + FC(F)F (fluoroform): ΔH 47.9 kJ/mol
  broken: C-C in CSCNCC(F)(F)F 389.7, N-H in N (ammonia) 448.6
  formed: C-N in CSCNCN 344.3, C-H in FC(F)F (fluoroform) 446.1